Computed bond dissociation enthalpies (gas phase, 298.15 K, machine-learned potential, ±0.5 kcal/mol)

**CC(=O)CCC(O)=S**

bond  radicals formed            bond dissociation enthalpy (kcal/mol)
C-O   CC(=O)CC[C]=S + [OH]       105.1
C-H   [CH2]C(=O)CCC(O)=S + [H]   96.8
C-H   CC(=O)[CH]CC(O)=S + [H]    93.9
C-C   [CH2]CC(C)=O + O[C]=S      93.2
C-H   CC(=O)C[CH]C(O)=S + [H]    88.8
C-C   [CH3] + O=[C]CCC(O)=S      86.2
C-C   C[C]=O + [CH2]CC(O)=S      85.4
O-H   CC(=O)CCC([O])=S + [H]     84.9
C-C   [CH2]C(C)=O + [CH2]C(O)=S  74.3

**CC#CC(C)=S**

bond  radicals formed       bond dissociation enthalpy (kcal/mol)
C-C   [CH3] + [C]#CC(C)=S   120.7
C-C   [C]#CC + C[C]=S       119.1
C-H   [CH2]C#CC(C)=S + [H]  86.8
C-H   [CH2]C(=S)C#CC + [H]  84.9
C-C   CC#C[C]=S + [CH3]     78.1

**c1cc2cnoc2nn1**

bond  radicals formed        bond dissociation enthalpy (kcal/mol)
C-H   [c]1noc2nnccc12 + [H]  116.6
C-H   [c]1cnnc2oncc12 + [H]  112.2
C-H   [c]1cc2cnoc2nn1 + [H]  110.6

**OCCC=CB(O)O**

bond  radicals formed         bond dissociation enthalpy (kcal/mol)
B-O   O[B]C=CCCO + [OH]       147.9
C-B   [CH]=CCCO + O[B]O       116.4
O-H   [O]B(O)C=CCCO + [H]     115.8
C-H   OCC[C]=CB(O)O + [H]     107.6
O-H   [O]CCC=CB(O)O + [H]     106.2
C-H   OCCC=[C]B(O)O + [H]     103.5
C-C   [CH2]CO + [CH]=CB(O)O   100.0
C-H   O[CH]CC=CB(O)O + [H]    95.6
C-O   [OH] + [CH2]CC=CB(O)O   95.5
C-H   OC[CH]C=CB(O)O + [H]    85.2
C-C   [CH2]O + [CH2]C=CB(O)O  71.5